Enthalpies of isomers, computed (gas phase, 298.15 K):

C11H16O (±0.2 kcal/mol)

isomer	ΔH relative to the lowest isomer listed (kcal/mol)
CC[C@@H]1CC[C@@H](c2ccco2)C1	0.0
CC[C@@H]1CC[C@H](c2ccco2)C1	0.0

C18H20N2O4 (±1 kcal/mol)

isomer	ΔH relative to the lowest isomer listed (kcal/mol)
CC(=O)N[C@@H](Oc1ccc(C(N)=O)c(C)c1CO)c1ccccc1	0.0
CN(C)[C@@](COC(=O)O)(C(=O)Nc1ccccc1)c1ccccc1	7.0
CO[C@@H]1CC[C@@H](C(=O)Oc2cc3ocnc3cc2C)CC[C@H]1C#N	29.8
COC(=O)c1cnc(/C=C/c2ccc(O[C@@H](C)CCO)cc2)cn1	38.9
COc1ccc(/C=N/O)c2cccc(C(=O)O[C@@H]3CCCCN3)c12	51.4

C7H12N2O5S (±0.7 kcal/mol)

isomer	ΔH relative to the lowest isomer listed (kcal/mol)
CS(=O)(=O)CNC(=O)[C@@H](C=O)CC(N)=O	0.0
COC(=O)N1CO[C@@H]2[C@H](S(N)(=O)=O)C[C@@H]21	32.5
CS(=O)(=O)C[C@@](O)(CO)Cc1nnco1	35.9
C=C[C@@H](C[N+](=O)[O-])C(=O)NCS(C)(=O)=O	81.9

C7H10OS (±0.19 kcal/mol)

isomer	ΔH relative to the lowest isomer listed (kcal/mol)
C=C(/C=C/SC)C(C)=O	0.0
C=C(/C=C\SC)C(C)=O	1.1

C15H19FN2O3 (±0.3 kcal/mol)

isomer	ΔH relative to the lowest isomer listed (kcal/mol)
COC(=O)c1cc(F)cnc1CC[C@@]12CCC[C@@H]1NCO2	0.0
COC(=O)c1cc(F)cnc1CC[C@@]12CCC[C@H]1NCO2	17.2

C10H12O (±0.2 kcal/mol)

isomer	ΔH relative to the lowest isomer listed (kcal/mol)
C#CCC(=O)/C=C/CC1CC1	0.0
C#CCC(=O)/C=C\CC1CC1	2.2

C5H11NO3S (±0.2 kcal/mol)

isomer	ΔH relative to the lowest isomer listed (kcal/mol)
COC/N=C/CS(C)(=O)=O	0.0
COC/N=C\CS(C)(=O)=O	5.1

C18H22OS (±0.3 kcal/mol)

isomer	ΔH relative to the lowest isomer listed (kcal/mol)
CC(C)[C@@H]1[C@@H]2OC[C@@H](C)CS[C@]12C#Cc1ccccc1	0.0
CC(C)[C@@H]1[C@@H]2OC[C@H](C)CS[C@]12C#Cc1ccccc1	2.6
CC(C)[C@@H]1[C@@H]2OC[C@@H](C)CS[C@@]12C#Cc1ccccc1	13.6
CC(C)[C@@H]1[C@@H]2OC[C@H](C)CS[C@@]12C#Cc1ccccc1	13.9